Computed deprotonation enthalpies (isolated molecules, 298.15 K, ±2 kJ/mol)

**NC(N)C(=O)NC[N+](=O)[O-]**

ion formed	atom	deprotonation enthalpy (kJ/mol)
NC(N)C(=O)[N-]C[N+](=O)[O-]	N	1426
NC(N)C(=O)N[CH-][N+](=O)[O-]	C	1448
N[C-](N)C(=O)NC[N+](=O)[O-]	C	1523

**Cc1ccc(C(O)CC(C)(C)C)cc1**

ion formed	atom	deprotonation enthalpy (kJ/mol)
Cc1ccc(C([O-])CC(C)(C)C)cc1	O	1525